**Computed conformers of COB(O)CNc1nc(CN/C=N/O)c(Cl)o1 (isolated molecules, atoms numbered as in the SMILES, hydrogens last, from a machine-learned potential, ±0.4 kJ/mol)**

conformer: shape | relative energy (kJ/mol)
1: C1-O2-B3-O4 -2°; O2-B3-O4-H21 176°; O2-B3-C5-N6 139°; B3-C5-N6-C7 67°; C5-N6-C7-N8 -24°; hydrogen bond O4-H···N8 1.81 Å | 0.00
2: C1-O2-B3-O4 -179°; O2-B3-O4-H21 -2°; O2-B3-C5-N6 52°; B3-C5-N6-C7 48°; C5-N6-C7-N8 -18° | 17.57
3: C1-O2-B3-O4 0°; O2-B3-O4-H21 179°; O2-B3-C5-N6 -5°; B3-C5-N6-C7 167°; C5-N6-C7-N8 11° | 21.19
4: C1-O2-B3-O4 -1°; O2-B3-O4-H21 0°; O2-B3-C5-N6 170°; B3-C5-N6-C7 169°; C5-N6-C7-N8 -166° | 32.66